Reaction thermochemistry, computed (isolated molecules, 298.15 K, from a machine-learned potential, ±0.03 eV)

| reaction | reaction enthalpy (eV) | ΔG (eV) |
| --- | --- | --- |
| O=S(=O)(NCO)c1cccc(CO)c1 + methane, C -> methanol, CO + Cc1cccc(S(=O)(=O)NCO)c1 | 0.183 | 0.073 |
| O=S(=O)(NCO)c1cccc(CO)c1 -> O=Cc1cccc(S(=O)(=O)NCO)c1 + hydrogen, [H][H] | 0.646 | 0.281 |
| COc1ccc(CCCO)cc1 + chlorine, ClCl -> COc1ccc(CC(Cl)CO)cc1 + hydrogen chloride, Cl | -1.429 | -1.385 |
| COc1ccc(CCCO)cc1 + nitric acid, O[N+](=O)[O-] -> COc1ccc(CCCO)c([N+](=O)[O-])c1 + water, O | -1.253 | -1.177 |